## Conformers (calculated, isolated molecules, atoms numbered as in the SMILES, hydrogens last, ±0.1 kcal/mol)

### CC(=O)Cc1ccc(-c2ccc(Cl)cc2)[nH]1

| conformer | shape | relative energy (kcal/mol) |
| --- | --- | --- |
| 1 | C1-C2-C4-C5 -153°; C2-C4-C5-C6 146°; C7-C8-C9-C10 158°; hydrogen bond N16-H···O3 2.11 Å | 0.00 |
| 2 | C1-C2-C4-C5 153°; C2-C4-C5-C6 -151°; C7-C8-C9-C10 157°; hydrogen bond N16-H···O3 2.11 Å | 0.09 |
| 3 | C1-C2-C4-C5 -118°; C2-C4-C5-C6 130°; C7-C8-C9-C10 -22°; hydrogen bond N16-H···O3 2.25 Å | 0.13 |
| 4 | C1-C2-C4-C5 -107°; C2-C4-C5-C6 133°; C7-C8-C9-C10 -155° | 0.16 |
| 5 | C1-C2-C4-C5 -101°; C2-C4-C5-C6 125°; C7-C8-C9-C10 -23° | 0.17 |

### N#C[C@](N)(CC(F)(F)F)[C@H]1CO1

| conformer | shape | relative energy (kcal/mol) |
| --- | --- | --- |
| 1 | C2-C3-N4-H13 -57°; C2-C3-C5-C6 56°; C3-C5-C6-F7 53°; C2-C3-C10-C11 -154° | 0.00 |
| 2 | C2-C3-N4-H13 66°; C2-C3-C5-C6 -69°; C3-C5-C6-F7 -70°; C2-C3-C10-C11 -154° | 0.45 |
| 3 | C2-C3-N4-H13 -172°; C2-C3-C5-C6 -170°; C3-C5-C6-F7 -171°; C2-C3-C10-C11 -146° | 1.37 |
| 4 | C2-C3-N4-H13 61°; C2-C3-C5-C6 -174°; C3-C5-C6-F7 -172°; C2-C3-C10-C11 -18° | 1.83 |
| 5 | C2-C3-N4-H13 -62°; C2-C3-C5-C6 -67°; C3-C5-C6-F7 54°; C2-C3-C10-C11 -32° | 2.08 |